Distorted molecules, computed positions (Å) and forces (kcal/mol/Å, ±0.2). Atoms in the order of the SMILES, hydrogens last

C/C=C/CCF

Energy above the relaxed shape: 7.6 kcal/mol

{"atoms": ["C", "C", "C", "C", "C", "F", "H", "H", "H", "H", "H", "H", "H", "H", "H"],
 "positions": [[-0.545, 2.486, -0.459], [-0.024, 1.095, -0.7], [-0.491, 0.003, -0.065], [0.086, -1.386, -0.18], [0.696, -1.838, 1.045], [1.145, -3.214, 0.876], [-0.941, 2.842, -1.415], [0.256, 3.186, -0.167], [-1.301, 2.475, 0.266], [0.779, 0.956, -1.425], [-1.264, 0.126, 0.697], [-0.753, -2.037, -0.48], [0.761, -1.411, -1.046], [1.557, -1.32, 1.288], [0.052, -1.891, 1.868]],
 "forces": [[31.4, -4.1, -36.5], [-1.2, -12.8, 12.6], [12.6, 12.9, 9.7], [-40.3, 17.1, -63.6], [19.1, -72.6, -4.0], [-9.7, 27.3, 0.9], [-2.7, 5.5, 5.2], [-6.6, -8.4, -1.0], [-24.4, 2.2, 23.0], [-3.0, 3.1, 2.5], [0.9, 1.1, -5.0], [7.2, -2.3, 7.8], [3.9, -0.5, 10.0], [38.3, 27.5, 11.8], [-25.3, 3.8, 26.5]]}

C[Si](C)(C)/C(O)=C\C(=O)CCC#N

Energy above the relaxed shape: 8.3 kcal/mol

{"atoms": ["C", "Si", "C", "C", "C", "O", "C", "C", "O", "C", "C", "C", "N", "H", "H", "H", "H", "H", "H", "H", "H", "H", "H", "H", "H", "H", "H", "H"],
 "positions": [[-1.93, -1.671, 2.587], [-0.604, -1.059, 1.396], [-0.082, -2.525, 0.378], [0.741, -0.303, 2.435], [-1.549, 0.248, 0.359], [-2.858, 0.444, 0.669], [-1.068, 1.001, -0.654], [0.316, 0.893, -1.09], [1.121, 0.129, -0.572], [0.729, 1.786, -2.239], [2.194, 1.585, -2.606], [2.588, 2.455, -3.712], [2.875, 3.154, -4.588], [-2.308, -0.89, 3.249], [-1.487, -2.434, 3.23], [-2.775, -2.146, 2.082], [0.283, -3.312, 1.041], [0.706, -2.273, -0.326], [-0.83, -2.882, -0.109], [1.09, -1.037, 3.163], [0.361, 0.556, 2.989], [1.587, 0.018, 1.833], [-3.102, -0.136, 1.395], [-1.722, 1.703, -1.157], [0.537, 2.825, -1.96], [0.081, 1.578, -3.093], [2.831, 1.789, -1.748], [2.373, 0.549, -2.889]],
 "forces": [[0.6, 0.0, -0.1], [2.0, 0.0, 0.8], [108.6, 51.0, 69.6], [-0.3, 0.6, 0.0], [0.4, -0.6, 0.3], [-0.4, 0.5, -0.4], [0.1, 0.0, -0.1], [0.0, -0.5, 0.7], [-0.2, 0.5, -0.4], [0.2, 0.6, -0.3], [-0.4, -0.4, 0.0], [0.5, 1.1, -1.3], [-0.4, -1.0, 1.2], [-0.2, 0.1, 0.1], [0.0, 0.0, 0.0], [-0.4, 0.0, 0.0], [1.9, 1.2, 1.4], [1.4, 0.9, 1.9], [-113.5, -53.6, -73.7], [0.0, -0.2, 0.1], [0.1, 0.1, 0.1], [-0.1, -0.1, 0.0], [0.0, -0.2, 0.2], [-0.1, 0.2, -0.1], [0.0, -0.3, 0.0], [0.1, 0.0, 0.1], [0.0, 0.0, 0.0], [0.1, 0.2, 0.1]]}